# Computed bonds broken and formed (gas phase, 298.15 K, bond dissociation enthalpies in kcal/mol, ±0.5 kcal/mol)

CCCC=CO[N+](=O)[O-] + ammonia (N) -> ethylamine (CCN) + CC=CO[N+](=O)[O-]
Broken: C-C in CCCC=CO[N+](=O)[O-] 73.7, N-H in ammonia (N) 107.2
Formed: C-N in ethylamine (CCN) 85.1, C-H in CC=CO[N+](=O)[O-] 86.7
ΔH = 180.9 - 171.8 = 9.1 kcal/mol

CCCC=C[N+](=O)[O-] + hydrogen ([H][H]) -> C=C[N+](=O)[O-] + propane (CCC)
Broken: C-C in CCCC=C[N+](=O)[O-] 104.9, H-H in hydrogen ([H][H]) 104.1
Formed: C-H in C=C[N+](=O)[O-] 113.9, C-H in propane (CCC) 101.4
ΔH = 209.0 - 215.3 = -6.3 kcal/mol

CCCC=Cc1ccc(F)cc1 + hydrogen fluoride (F) -> CCF + CC=Cc1ccc(F)cc1
Broken: C-C in CCCC=Cc1ccc(F)cc1 69.8, F-H in hydrogen fluoride (F) 136.3
Formed: C-F in CCF 113.1, C-H in CC=Cc1ccc(F)cc1 82.9
ΔH = 206.1 - 196.0 = 10.1 kcal/mol

CCCC=Cc1ccccc1 + chloromethane (CCl) -> CC=Cc1ccccc1 + CCCCl
Broken: C-C in CCCC=Cc1ccccc1 100.8, C-Cl in chloromethane (CCl) 83.6
Formed: C-C in CC=Cc1ccccc1 101.5, C-Cl in CCCCl 85.1
ΔH = 184.4 - 186.6 = -2.2 kcal/mol